Calculated enthalpies of isomers (isolated molecules, 298.15 K)

C8H9NO2 (±2 kJ/mol)

| isomer | ΔH relative to the lowest isomer listed (kJ/mol) |
| --- | --- |
| CC(=O)Oc1cc(C)ccn1 | 34 |
| CCc1ccnc(C(=O)O)c1 | 0 |
| COC(=O)c1cc(C)ccn1 | 57 |

C10H6BrNO (±2 kJ/mol)

| isomer | ΔH relative to the lowest isomer listed (kJ/mol) |
| --- | --- |
| N#Cc1ccc(CC(Br)=C=O)cc1 | 132 |
| O=Cc1ccc2ccc(Br)cc2n1 | 5 |
| O=Cc1ccc2ccc(Br)nc2c1 | 0 |
| C#Cc1c(C#N)cc(Br)cc1OC | 239 |

C10H10FNO (±1 kJ/mol)

| isomer | ΔH relative to the lowest isomer listed (kJ/mol) |
| --- | --- |
| O=C1N[C@@H](CF)[C@@H]1c1ccccc1 | 0 |
| O=C1N[C@@H](CF)[C@H]1c1ccccc1 | 0 |

C7H8BNO3 (±2 kJ/mol)

| isomer | ΔH relative to the lowest isomer listed (kJ/mol) |
| --- | --- |
| OB(O)/N=C/C=C/c1ccco1 | 92 |
| CC(=O)c1ccc(B(O)O)nc1 | 0 |

C5H5ClS2 (±1.5 kJ/mol)

| isomer | ΔH relative to the lowest isomer listed (kJ/mol) |
| --- | --- |
| CSc1cscc1Cl | 9 |
| Sc1ccc(CCl)s1 | 0 |
| CSc1ccc(Cl)s1 | 18 |

C4H9N3O3 (±1.9 kJ/mol)

| isomer | ΔH relative to the lowest isomer listed (kJ/mol) |
| --- | --- |
| C[C@@H](CC(N)=O)N[N+](=O)[O-] | 341 |
| CN(C)NC(=O)NC(=O)O | 64 |
| CC(=O)ONC(=O)NCN | 169 |
| COCNC(=O)NC(N)=O | 0 |

C6H11BO4S (±0.9 kJ/mol)

| isomer | ΔH relative to the lowest isomer listed (kJ/mol) |
| --- | --- |
| COC(=O)[C@@H]1C[C@@]1(C)SB(O)O | 1 |
| COC(=O)[C@@H]1C[C@]1(C)SB(O)O | 0 |

C4H8ClNO2S (±1.7 kJ/mol)

| isomer | ΔH relative to the lowest isomer listed (kJ/mol) |
| --- | --- |
| CS(=O)(=O)[C@@H]1C[N@@]1CCl | 194 |
| CSCOC(=O)NCCl | 3 |
| C/N=C(\Cl)CS(C)(=O)=O | 106 |
| CSCNC(=O)OCCl | 0 |
| C[S@@](=O)C[C@H](Cl)C(N)=O | 52 |
| C[S@@](=O)CN(C=O)CCl | 102 |
| CS(=O)(=O)C/N=C/CCl | 131 |
| CS(=O)(=O)[C@@H]1N[C@H]1CCl | 169 |
| CS(=O)(=O)C/C=N/CCl | 127 |
| C[S@@](=O)[C@@H](CCCl)N=O | 337 |
| CS[C@@H](Cl)CC[N+](=O)[O-] | 292 |
| C[S@@](=O)CNC(=O)CCl | 72 |